## Computed geometry and vibrations (isolated molecules, Å, at the energy minimum)

### C=Cc1nc(N(C)C)c[nH]1, C7H11N3

Frequencies (harmonic, cm-1): 57, 109, 140, 146, 210, 230, 266, 270, 372, 392, 467, 478, 517, 603, 606, 642, 716, 726, 769, 939, 944, 996, 1000, 1026, 1082, 1094, 1114, 1129, 1180, 1212, 1251, 1274, 1327, 1360, 1389, 1442, 1449, 1466, 1486, 1495, 1502, 1509, 1520, 1572, 1617, 1683, 2960, 2972, 3080, 3094, 3129, 3158, 3164, 3167, 3261, 3293, 3677
Zero-point energy: 464.9 kJ/mol
Entropy at 298.15 K (vibrations below 60 cm^-1 counted as 60): 410.1 J/(mol K)
Rotational constants (GHz): 2.994, 0.847, 0.672

21
C7H11N3
C -3.521 -1.139 -0.526
C -2.397 -1.858 -0.472
C -1.095 -1.285 -0.185
N -0.832 -0.017 0.075
C 0.519 0.050 0.282
N 1.131 1.242 0.644
C 2.574 1.197 0.599
C 0.565 2.430 0.030
C 1.094 -1.195 0.129
N 0.035 -2.034 -0.154
H -3.495 -0.072 -0.354
H -4.470 -1.607 -0.739
H -2.425 -2.928 -0.643
H 2.969 2.142 0.965
H 2.939 0.402 1.248
H 2.958 1.025 -0.416
H -0.513 2.417 0.150
H 0.797 2.490 -1.042
H 0.972 3.308 0.527
H 2.104 -1.550 0.207
H 0.092 -3.020 -0.325

### C=Cc1nc(NC(C)=O)c[nH]1, C7H9N3O

Frequencies (harmonic, cm-1): 39, 51, 78, 104, 124, 224, 226, 310, 357, 372, 501, 508, 520, 588, 595, 633, 681, 685, 763, 773, 802, 910, 969, 1003, 1017, 1020, 1035, 1052, 1059, 1112, 1245, 1275, 1305, 1320, 1380, 1409, 1437, 1479, 1490, 1498, 1536, 1586, 1626, 1693, 1746, 3058, 3137, 3150, 3157, 3199, 3247, 3322, 3652, 3680
Zero-point energy: 417.1 kJ/mol
Entropy at 298.15 K (vibrations below 60 cm^-1 counted as 60): 432.4 J/(mol K)
Rotational constants (GHz): 4.445, 0.514, 0.462

20
C7H9N3O
C -0.889 2.525 3.356
C 0.048 2.009 2.555
C -0.192 1.105 1.447
N 0.763 0.618 0.671
C 0.121 -0.178 -0.233
N 0.885 -0.837 -1.191
C 0.377 -1.658 -2.152
C 1.391 -2.240 -3.103
O -0.815 -1.889 -2.244
C -1.233 -0.189 -0.023
N -1.408 0.644 1.062
H -0.623 3.192 4.161
H -1.941 2.301 3.238
H 1.091 2.254 2.700
H 1.874 -0.671 -1.139
H 2.413 -2.155 -2.741
H 1.148 -3.285 -3.269
H 1.310 -1.721 -4.057
H -2.032 -0.691 -0.528
H -2.287 0.864 1.490

### CC(=O)Nc1c[nH]c(C(=O)O)n1, C6H7N3O3

Frequencies (harmonic, cm-1): 40, 57, 77, 111, 124, 174, 193, 306, 360, 370, 438, 489, 536, 610, 613, 628, 645, 663, 699, 746, 787, 793, 802, 969, 1003, 1019, 1048, 1060, 1098, 1189, 1249, 1268, 1325, 1358, 1408, 1420, 1478, 1495, 1504, 1541, 1589, 1616, 1755, 1832, 3059, 3137, 3161, 3325, 3654, 3655, 3698
Zero-point energy: 371.9 kJ/mol
Entropy at 298.15 K (vibrations below 60 cm^-1 counted as 60): 441.3 J/(mol K)
Rotational constants (GHz): 3.120, 0.435, 0.383

19
C6H7N3O3
C 3.078 -2.007 0.158
C 1.954 -1.263 -0.513
O 1.869 -1.143 -1.721
N 1.037 -0.706 0.334
C -0.059 0.039 -0.082
C -0.467 0.373 -1.355
N -1.609 1.108 -1.162
C -1.832 1.184 0.162
C -2.980 1.899 0.740
O -3.802 2.463 0.070
O -3.021 1.863 2.076
N -0.908 0.544 0.856
H 2.858 -2.265 1.191
H 3.282 -2.909 -0.410
H 3.971 -1.383 0.133
H 1.132 -0.828 1.326
H -0.051 0.151 -2.316
H -2.199 1.528 -1.861
H -2.254 1.352 2.376

### CC(=O)Nc1c[nH]c(C(N)=O)n1, C6H8N4O2

Frequencies (harmonic, cm-1): 39, 58, 71, 111, 112, 173, 194, 241, 305, 361, 368, 417, 491, 524, 580, 608, 628, 632, 671, 682, 703, 783, 791, 801, 970, 1001, 1017, 1046, 1059, 1092, 1110, 1221, 1254, 1301, 1354, 1407, 1423, 1478, 1495, 1502, 1536, 1591, 1607, 1630, 1751, 1758, 3058, 3136, 3160, 3325, 3603, 3653, 3655, 3749
Zero-point energy: 402.5 kJ/mol
Entropy at 298.15 K (vibrations below 60 cm^-1 counted as 60): 451.6 J/(mol K)
Rotational constants (GHz): 3.128, 0.434, 0.382

20
C6H8N4O2
C 2.766 -1.174 -2.508
C 1.570 -0.352 -2.099
O 1.066 0.481 -2.829
N 1.105 -0.590 -0.839
C 0.037 0.082 -0.255
C -0.769 1.073 -0.768
N -1.649 1.349 0.247
C -1.350 0.546 1.285
C -2.129 0.607 2.537
N -1.711 -0.251 3.488
O -3.063 1.384 2.653
N -0.325 -0.244 1.018
H 2.637 -1.482 -3.541
H 3.653 -0.545 -2.451
H 2.914 -2.049 -1.879
H 1.540 -1.292 -0.268
H -0.774 1.565 -1.720
H -2.398 2.019 0.259
H -2.189 -0.273 4.368
H -0.931 -0.854 3.302

### CC(=O)Nc1c[nH]c(C2CC2)n1, C8H11N3O

Frequencies (harmonic, cm-1): 28, 34, 64, 101, 109, 162, 179, 326, 348, 358, 412, 435, 497, 518, 564, 634, 669, 683, 738, 748, 796, 803, 828, 918, 922, 969, 1005, 1014, 1042, 1059, 1063, 1090, 1096, 1121, 1126, 1212, 1218, 1231, 1257, 1296, 1354, 1408, 1424, 1464, 1480, 1483, 1496, 1516, 1562, 1610, 1637, 1744, 3059, 3145, 3147, 3150, 3153, 3176, 3243, 3255, 3325, 3655, 3680
Zero-point energy: 495.5 kJ/mol
Entropy at 298.15 K (vibrations below 60 cm^-1 counted as 60): 450.3 J/(mol K)
Rotational constants (GHz): 2.763, 0.444, 0.395

23
C8H11N3O
C 0.502 -4.122 1.419
C 0.744 -2.642 1.585
O 1.366 -2.186 2.528
N 0.216 -1.853 0.610
C 0.318 -0.465 0.576
C 0.923 0.397 1.446
N 0.693 1.643 0.886
C -0.014 1.473 -0.256
C -0.438 2.587 -1.113
C -1.776 2.495 -1.803
C -0.519 2.357 -2.601
N -0.260 0.197 -0.476
H -0.054 -4.367 0.517
H -0.046 -4.481 2.287
H 1.464 -4.629 1.399
H -0.290 -2.265 -0.153
H 1.462 0.238 2.357
H 0.999 2.520 1.261
H -0.120 3.566 -0.781
H -2.340 1.596 -1.611
H -2.348 3.405 -1.899
H -0.228 3.171 -3.246
H -0.254 1.366 -2.934

### CC(=O)Nc1c[nH]c(CN)n1, C6H10N4O

Frequencies (harmonic, cm-1): 39, 57, 77, 107, 126, 195, 245, 278, 311, 362, 376, 496, 500, 589, 611, 635, 671, 697, 722, 757, 804, 870, 970, 990, 1005, 1013, 1043, 1058, 1083, 1101, 1179, 1237, 1267, 1306, 1313, 1375, 1408, 1414, 1480, 1496, 1499, 1516, 1550, 1602, 1631, 1664, 1744, 3035, 3057, 3076, 3138, 3153, 3325, 3511, 3601, 3654, 3662
Zero-point energy: 452.7 kJ/mol
Entropy at 298.15 K (vibrations below 60 cm^-1 counted as 60): 437.6 J/(mol K)
Rotational constants (GHz): 4.226, 0.496, 0.450

21
C6H10N4O
C 1.350 0.783 -3.913
C 0.594 1.033 -2.633
O -0.006 2.073 -2.424
N 0.642 0.024 -1.721
C 0.047 0.066 -0.463
C -0.704 1.045 0.127
N -1.004 0.526 1.371
C -0.437 -0.695 1.465
C -0.608 -1.556 2.671
N -0.874 -0.718 3.840
N 0.216 -1.012 0.367
H 2.214 1.446 -3.938
H 1.688 -0.245 -4.018
H 0.707 1.042 -4.750
H 1.153 -0.815 -1.926
H -1.014 2.012 -0.212
H -1.527 0.957 2.113
H -1.472 -2.207 2.525
H 0.271 -2.199 2.755
H -0.019 -0.280 4.158
H -1.218 -1.282 4.604